Conformers, calculated (gas phase, atoms numbered as in the SMILES, hydrogens last, ±0.1 kcal/mol)

c1ccc([C@H]2CN2)cc1

{"conformer": "1", "shape": "C3-C4-C5-C6 -53°", "delta_e_kcal_per_mol": 0.00}
{"conformer": "2", "shape": "C3-C4-C5-C6 -128°", "delta_e_kcal_per_mol": 1.88}

OCC[C@H](Cl)CC[SiH3]

{"conformer": "1", "shape": "H9-O1-C2-C3 173°; O1-C2-C3-C4 -61°; C2-C3-C4-Cl5 -66°; C3-C4-C6-C7 -176°; C4-C6-C7-Si8 177°", "delta_e_kcal_per_mol": 0.00}
{"conformer": "2", "shape": "H9-O1-C2-C3 173°; O1-C2-C3-C4 -62°; C2-C3-C4-Cl5 -68°; C3-C4-C6-C7 57°; C4-C6-C7-Si8 177°", "delta_e_kcal_per_mol": 0.49}
{"conformer": "3", "shape": "H9-O1-C2-C3 -58°; O1-C2-C3-C4 86°; C2-C3-C4-Cl5 -59°; C3-C4-C6-C7 -175°; C4-C6-C7-Si8 176°", "delta_e_kcal_per_mol": 0.96}
{"conformer": "4", "shape": "H9-O1-C2-C3 -57°; O1-C2-C3-C4 84°; C2-C3-C4-Cl5 -64°; C3-C4-C6-C7 58°; C4-C6-C7-Si8 177°", "delta_e_kcal_per_mol": 1.47}
{"conformer": "5", "shape": "H9-O1-C2-C3 67°; O1-C2-C3-C4 54°; C2-C3-C4-Cl5 -174°; C3-C4-C6-C7 -177°; C4-C6-C7-Si8 177°", "delta_e_kcal_per_mol": 1.48}

Cc1ccc([C@H]2C=CCC[C@H]2CO)cc1

{"conformer": "1", "shape": "C4-C5-C6-C7 -38°; C10-C11-C12-O13 -175°; C11-C12-O13-H31 -178°", "delta_e_kcal_per_mol": 0.00}
{"conformer": "2", "shape": "C4-C5-C6-C7 140°; C10-C11-C12-O13 46°; C11-C12-O13-H31 67°", "delta_e_kcal_per_mol": 0.05}
{"conformer": "3", "shape": "C4-C5-C6-C7 -49°; C10-C11-C12-O13 -177°; C11-C12-O13-H31 -86°", "delta_e_kcal_per_mol": 0.30}
{"conformer": "4", "shape": "C4-C5-C6-C7 -32°; C10-C11-C12-O13 -153°; C11-C12-O13-H31 -68°", "delta_e_kcal_per_mol": 0.70}

Cc1ccc([C@H]2C=CCC[C@@H]2CO)cc1

{"conformer": "1", "shape": "C4-C5-C6-C7 -49°; C10-C11-C12-O13 -63°; C11-C12-O13-H31 -178°", "delta_e_kcal_per_mol": 0.00}
{"conformer": "2", "shape": "C4-C5-C6-C7 -55°; C10-C11-C12-O13 61°; C11-C12-O13-H31 70°", "delta_e_kcal_per_mol": 0.38}
{"conformer": "3", "shape": "C4-C5-C6-C7 149°; C10-C11-C12-O13 173°; C11-C12-O13-H31 -65°", "delta_e_kcal_per_mol": 1.05}
{"conformer": "4", "shape": "C4-C5-C6-C7 -31°; C10-C11-C12-O13 56°; C11-C12-O13-H31 178°", "delta_e_kcal_per_mol": 1.30}
{"conformer": "5", "shape": "C4-C5-C6-C7 120°; C10-C11-C12-O13 -175°; C11-C12-O13-H31 -42°", "delta_e_kcal_per_mol": 1.78}